Conformers, computed (isolated molecules, atoms numbered as in the SMILES, hydrogens last, from a machine-learned potential, ±0.4 kJ/mol):

**CN(C)[C@H]1CCCC[C@H]1Oc1ccn[nH]1**

conformer	shape	relative energy (kJ/mol)
1	C1-N2-C4-C5 38°; C8-C9-O10-C11 -138°; C9-O10-C11-C12 120°; N2 on C4 equatorial; O10 on C9 axial; hydrogen bond N15-H···N2 2.02 Å	0.0
2	C1-N2-C4-C5 169°; C8-C9-O10-C11 -81°; C9-O10-C11-C12 -2°; N2 on C4 equatorial; O10 on C9 axial	6.0
3	C1-N2-C4-C5 69°; C8-C9-O10-C11 -81°; C9-O10-C11-C12 0°; N2 on C4 equatorial; O10 on C9 axial	6.8
4	C1-N2-C4-C5 176°; C8-C9-O10-C11 -162°; C9-O10-C11-C12 7°; N2 on C4 axial; O10 on C9 equatorial	10.3

**CS(=O)(=O)[C@H](Cl)CCC(F)F**

conformer	shape	relative energy (kJ/mol)
1	C1-S2-C5-Cl6 -56°; S2-C5-C7-C8 -175°; C5-C7-C8-C9 73°; C7-C8-C9-F10 -67°	0.0
2	C1-S2-C5-Cl6 -55°; S2-C5-C7-C8 -175°; C5-C7-C8-C9 178°; C7-C8-C9-F10 180°	0.9
3	C1-S2-C5-Cl6 -61°; S2-C5-C7-C8 65°; C5-C7-C8-C9 171°; C7-C8-C9-F10 -61°	1.1
4	C1-S2-C5-Cl6 -47°; S2-C5-C7-C8 -61°; C5-C7-C8-C9 -52°; C7-C8-C9-F10 -166°	1.2
5	C1-S2-C5-Cl6 -47°; S2-C5-C7-C8 -64°; C5-C7-C8-C9 -166°; C7-C8-C9-F10 -56°	3.1

**COc1cccc(Oc2nnno2)c1S(N)(=O)=O**

conformer	shape	relative energy (kJ/mol)
1	C1-O2-C3-C4 -70°; C6-C7-O8-C9 -115°; C7-O8-C9-N10 4°; C7-C14-S15-N16 -113°; C14-S15-N16-H25 64°	0.0
2	C1-O2-C3-C4 -4°; C6-C7-O8-C9 -106°; C7-O8-C9-N10 7°; C7-C14-S15-N16 -122°; C14-S15-N16-H25 124°	9.2
3	C1-O2-C3-C4 -4°; C6-C7-O8-C9 109°; C7-O8-C9-N10 -9°; C7-C14-S15-N16 -123°; C14-S15-N16-H25 -99°	13.1
4	C1-O2-C3-C4 72°; C6-C7-O8-C9 -109°; C7-O8-C9-N10 8°; C7-C14-S15-N16 120°; C14-S15-N16-H25 89°	15.3

**CC#CBC[SiH3]**

conformer	shape	relative energy (kJ/mol)
1	C3-B4-C5-Si6 -89°	0.0
2	C3-B4-C5-Si6 -88°	0.0
3	C3-B4-C5-Si6 -85°	0.0
4	C3-B4-C5-Si6 -86°	0.0
5	C3-B4-C5-Si6 0°	14.9

**COc1c(C(=O)OC#N)nnnc1C(C)(C)C**

conformer	shape	relative energy (kJ/mol)
1	C1-O2-C3-C4 28°; C3-C4-C5-O6 34°; C4-C5-O7-C8 -176°; N12-C13-C14-C15 4°	0.0
2	C1-O2-C3-C4 31°; C3-C4-C5-O6 -121°; C4-C5-O7-C8 -178°; N12-C13-C14-C15 -117°	7.1

**CC(C)[C@H](CO)C[S@](C)=O**

conformer	shape	relative energy (kJ/mol)
1	C1-C2-C4-C5 -177°; C2-C4-C5-O6 -46°; C4-C5-O6-H21 -69°; C2-C4-C7-S8 55°; C4-C7-S8-C9 180°; hydrogen bond O6-H···O10 1.84 Å	0.0
2	C1-C2-C4-C5 66°; C2-C4-C5-O6 157°; C4-C5-O6-H21 77°; C2-C4-C7-S8 -173°; C4-C7-S8-C9 49°; hydrogen bond O6-H···O10 1.78 Å	1.1
3	C1-C2-C4-C5 179°; C2-C4-C5-O6 -163°; C4-C5-O6-H21 82°; C2-C4-C7-S8 63°; C4-C7-S8-C9 -180°; hydrogen bond O6-H···O10 1.93 Å	1.6
4	C1-C2-C4-C5 74°; C2-C4-C5-O6 176°; C4-C5-O6-H21 84°; C2-C4-C7-S8 85°; C4-C7-S8-C9 -176°; hydrogen bond O6-H···O10 1.89 Å	6.1